Spider of single atoms of Br and K, K19Br19, computed

Start (Å):
K (2.27, 2.91, 0.01); Br (-0.85, 3.38, -0.00); K (-3.09, 1.44, -0.00); Br (-3.06, -1.55, 0.02); K (-0.83, -3.48, 0.02); Br (2.27, -2.94, 0.12); K (6.55, 2.80, 1.76); Br (9.29, 4.01, 2.94); K (11.46, 4.84, 0.27); Br (13.50, 5.74, -2.60); K (2.70, 6.56, 1.72); Br (3.78, 9.36, 2.88); K (4.63, 11.54, 0.22); Br (5.65, 13.70, -2.44); K (-2.69, 6.52, 1.68); Br (-4.00, 9.28, 2.85); K (-4.83, 11.35, 0.16); Br (-5.80, 13.61, -2.53); K (-6.44, 2.60, 1.72); Br (-9.31, 3.91, 2.89); K (-11.48, 4.76, 0.20); Br (-13.73, 5.56, -2.37); K (-6.58, -2.76, 1.56); Br (-9.32, -3.95, 2.88); K (-11.44, -4.92, 0.28); Br (-13.54, -5.79, -2.49); K (-2.64, -6.45, 1.66); Br (-3.75, -9.36, 2.88); K (-4.65, -11.60, 0.20); Br (-5.55, -13.73, -2.41); K (2.86, -6.47, 1.71); Br (3.93, -9.30, 2.85); K (4.81, -11.41, 0.21); Br (5.77, -13.52, -2.44); K (6.55, -2.65, 1.66); Br (9.38, -3.76, 2.80); K (11.56, -4.66, 0.21); Br (13.56, -5.53, -2.44)

Relaxed: K19Br19
Energy released: 723 kcal/mol, ±2%

Heated to 2200 K, 1.5 ps at each temperature: K18Br18 and KBr

Star of single atoms of H and O, H12O9

Start (Å):
O 0.01 3.52 0.08
O -0.26 2.66 -0.01
H -0.62 1.63 -0.11
H -0.88 0.62 -0.01
O -1.28 -0.40 -0.03
O -1.53 -1.42 0.01
H -1.85 -2.22 -0.06
H -0.81 -2.06 -0.06
O -0.16 -1.37 0.06
O 0.80 -0.85 -0.01
O 1.71 -0.21 0.07
H 2.41 0.26 0.10
O 3.21 1.10 -0.10
H 1.60 1.01 0.07
H 0.50 1.07 -0.01
H -1.47 1.07 -0.03
H -2.60 1.10 -0.06
H -2.36 0.46 -0.02
H 0.85 -2.11 0.04
O 1.88 -2.65 -0.00
H 1.50 -1.34 -0.07

Relaxed: H2O3, H2O2, O2 (oxygen), 3 H2 and 2 HO
Energy released: 1564 kcal/mol, ±2%

Relaxed positions (Å):
O 1.00 6.05 0.11
O 0.25 5.11 0.19
H -1.03 2.49 0.12
H -0.88 -0.40 -0.10
O -1.79 -0.45 0.26
O -1.96 -1.89 0.31
H -2.54 -2.04 -0.45
H -0.39 -2.60 0.48
O 0.58 -2.77 0.46
O 0.86 -2.03 -0.81
O 0.78 -0.64 -0.62
H 1.99 -0.18 0.58
O 2.83 -0.18 1.11
H 1.55 1.91 -0.99
H 1.80 2.37 -0.46
H -1.61 2.09 0.36
H -5.10 -0.62 0.21
H -4.42 -0.36 0.36
H 3.44 -1.54 0.13
O 3.39 -2.23 -0.59
H 1.87 -2.20 -0.82

Heated to 2200 K, 1.5 ps at each temperature: H2O2, H2O, 2 O2 (oxygen), 3 H2 and 2 HO

Tree of single atoms of C, H, N and O, C3H4N2O3

Start (Å):
C (-0.14, 0.11, -0.02); C (0.03, 1.17, -0.03); N (-0.04, 2.34, 0.02); H (-0.05, 3.48, 0.00); H (-0.00, 4.66, 0.05); H (-0.01, 5.76, 0.01); N (-2.43, 2.43, 0.11); H (-1.26, 1.92, -0.05); O (1.16, 2.05, -0.06); C (2.39, 2.54, 0.08); O (-1.71, 4.54, 0.07); O (1.64, 4.59, -0.04)

Relaxed: C2HN, HNO, CO2 (carbon dioxide) and H2 (hydrogen)
Energy released: 2741 kJ/mol, ±2%

Relaxed positions (Å):
C -0.91 0.24 -0.34
C -0.21 1.34 -0.16
N 0.53 2.33 -0.00
H -0.01 3.19 0.17
H -0.71 5.35 0.39
H 0.02 5.46 0.31
N -3.43 2.40 0.18
H -3.01 1.46 -0.02
O 3.89 2.57 -0.29
C 3.27 3.55 -0.22
O -2.51 3.19 0.29
O 2.67 4.54 -0.16